# Bond dissociation enthalpies (computed, gas phase, 298.15 K, ±1.9 kJ/mol)

## Nc1coc(CO)n1

bond: radicals formed; bond dissociation enthalpy (kJ/mol)
C-O: [CH2]c1nc(N)co1 + [OH] (hydroxyl radical); 331
C-H: Nc1coc([CH]O)n1 + [H] (hydrogen atom); 338
N-H: [NH]c1coc(CO)n1 + [H] (hydrogen atom); 365
O-H: Nc1coc(C[O])n1 + [H] (hydrogen atom); 450
C-C: Nc1co[c]n1 + [CH2]O; 453
C-N: [NH2] (amino radical) + OCc1n[c]co1; 462
C-H: Nc1[c]oc(CO)n1 + [H] (hydrogen atom); 492

## [N-]=[N+]=CCCCCCl

C-C: [CH2]C=[N+]=[N-] + [CH2]CCCl; 299
C-H: [N-]=[N+]=C[CH]CCCCl + [H] (hydrogen atom); 307
C-Cl: [CH2]CCCC=[N+]=[N-] + [Cl] (chlorine atom); 355
C-C: [CH]=[N+]=[N-] + [CH2]CCCCl; 359
C-C: [CH2]CCC=[N+]=[N-] + [CH2]Cl; 371
C-C: [CH2]CC=[N+]=[N-] + [CH2]CCl; 375
C-H: [N-]=[N+]=[C]CCCCCl + [H] (hydrogen atom); 400
C-H: [N-]=[N+]=CCCC[CH]Cl + [H] (hydrogen atom); 408
C-H: [N-]=[N+]=CCC[CH]CCl + [H] (hydrogen atom); 411
C-H: [N-]=[N+]=CC[CH]CCCl + [H] (hydrogen atom); 417

## CNC1(C=O)CCSC1

C-N: C[NH] + O=C[C]1CCSC1; 303
C-C: CN[C]1CCSC1 + [CH]=O (formyl radical); 317
C-N: [CH3] (methyl radical) + [NH]C1(C=O)CCSC1; 344
C-H: CNC1([C]=O)CCSC1 + [H] (hydrogen atom); 372
C-H: CNC1(C=O)[CH]SCC1 + [H] (hydrogen atom); 374
C-H: CNC1(C=O)C[CH]SC1 + [H] (hydrogen atom); 383
C-H: [CH2]NC1(C=O)CCSC1 + [H] (hydrogen atom); 392
N-H: C[N]C1(C=O)CCSC1 + [H] (hydrogen atom); 401
C-H: CNC1(C=O)[CH]CSC1 + [H] (hydrogen atom); 414

## Sc1ncno1

S-H: [S]c1ncno1 + [H] (hydrogen atom); 361
C-S: [SH] (sulfanyl radical) + [c]1ncno1; 396
C-H: Sc1n[c]no1 + [H] (hydrogen atom); 497

## CCC(C)OC(F)(F)F

C-C: [CH2]C (ethyl radical) + C[CH]OC(F)(F)F; 375
C-C: CC[CH]OC(F)(F)F + [CH3] (methyl radical); 381
C-C: [CH3] (methyl radical) + [CH2]C(C)OC(F)(F)F; 383
C-H: CC[C](C)OC(F)(F)F + [H] (hydrogen atom); 416
C-H: C[CH]C(C)OC(F)(F)F + [H] (hydrogen atom); 418
C-O: C[CH]CC + [O]C(F)(F)F; 422
C-H: [CH2]CC(C)OC(F)(F)F + [H] (hydrogen atom); 426
C-H: [CH2]C(CC)OC(F)(F)F + [H] (hydrogen atom); 432
C-O: CCC(C)[O] + F[C](F)F; 446
C-F: CCC(C)O[C](F)F + [F] (fluorine atom); 536

## C=C(C)C=CC(C)=O

C-C: C=C(C)C=C[C]=O + [CH3] (methyl radical); 352
C-C: C=[C]C=CC(C)=O + [CH3] (methyl radical); 377
C-H: [CH2]C(=C)C=CC(C)=O + [H] (hydrogen atom); 381
C-H: [CH2]C(=O)C=CC(=C)C + [H] (hydrogen atom); 406
C-C: [CH]=CC(=C)C + C[C]=O (acetyl radical); 406
C-H: C=C(C)[C]=CC(C)=O + [H] (hydrogen atom); 430
C-H: C=C(C)C=[C]C(C)=O + [H] (hydrogen atom); 461
C-H: [CH]=C(C)C=CC(C)=O + [H] (hydrogen atom); 472
C-C: C=[C]C + [CH]=CC(C)=O; 478

## C=C(C)C(=C)C

C-H: [CH2]C(=C)C(=C)C + [H] (hydrogen atom); 380
C-C: C=[C]C(=C)C + [CH3] (methyl radical); 390
C-C: C=[C]C + C=[C]C; 459
C-H: [CH]=C(C)C(=C)C + [H] (hydrogen atom); 467